**Conformers (calculated, isolated molecules, atoms numbered as in the SMILES, hydrogens last, ±0.4 kJ/mol)**

CO/C(CO)=N\CCC#N:

conformer: shape | energy above the lowest (kJ/mol)
- 1: C1-O2-C3-C4 -24°; O2-C3-C4-O5 -177°; C3-C4-O5-H16 0°; C3-N6-C7-C8 -96°; N6-C7-C8-C9 61°; hydrogen bond O5-H···N6 1.98 Å | 0.0
- 2: C1-O2-C3-C4 2°; O2-C3-C4-O5 -179°; C3-C4-O5-H16 -1°; C3-N6-C7-C8 -179°; N6-C7-C8-C9 -180°; hydrogen bond O5-H···N6 1.98 Å | 3.4
- 3: C1-O2-C3-C4 -2°; O2-C3-C4-O5 -179°; C3-C4-O5-H16 -5°; C3-N6-C7-C8 -169°; N6-C7-C8-C9 64°; hydrogen bond O5-H···N6 1.99 Å | 5.4
- 4: C1-O2-C3-C4 7°; O2-C3-C4-O5 179°; C3-C4-O5-H16 1°; C3-N6-C7-C8 -84°; N6-C7-C8-C9 -179°; hydrogen bond O5-H···N6 1.98 Å | 5.6

CO/C(CO)=N/CCC(=O)O:

- 1: C1-O2-C3-C4 175°; O2-C3-C4-O5 -91°; C3-C4-O5-H17 -52°; C3-N6-C7-C8 -129°; N6-C7-C8-C9 70°; hydrogen bond O5-H···O10 1.92 Å | 0.0
- 2: C1-O2-C3-C4 177°; O2-C3-C4-O5 164°; C3-C4-O5-H17 -53°; C3-N6-C7-C8 121°; N6-C7-C8-C9 -68°; hydrogen bond O5-H···O10 1.89 Å | 1.0
- 3: C1-O2-C3-C4 180°; O2-C3-C4-O5 -48°; C3-C4-O5-H17 48°; C3-N6-C7-C8 115°; N6-C7-C8-C9 -69° | 5.9
- 4: C1-O2-C3-C4 180°; O2-C3-C4-O5 11°; C3-C4-O5-H17 -19°; C3-N6-C7-C8 -154°; N6-C7-C8-C9 -61°; hydrogen bond O11-H···N6 1.79 Å | 10.7

CO/C(CO)=N/CCC(C)=O:

- 1: C1-O2-C3-C4 176°; O2-C3-C4-O5 -94°; C3-C4-O5-H17 -50°; C3-N6-C7-C8 -131°; N6-C7-C8-C9 71°; hydrogen bond O5-H···O11 1.90 Å | 0.0
- 2: C1-O2-C3-C4 -179°; O2-C3-C4-O5 -119°; C3-C4-O5-H17 -91°; C3-N6-C7-C8 -98°; N6-C7-C8-C9 149°; hydrogen bond O5-H···O11 1.97 Å | 11.6
- 3: C1-O2-C3-C4 -178°; O2-C3-C4-O5 -19°; C3-C4-O5-H17 27°; C3-N6-C7-C8 173°; N6-C7-C8-C9 -64° | 12.6
- 4: C1-O2-C3-C4 178°; O2-C3-C4-O5 18°; C3-C4-O5-H17 -25°; C3-N6-C7-C8 -176°; N6-C7-C8-C9 -180° | 13.4
- 5: C1-O2-C3-C4 179°; O2-C3-C4-O5 -47°; C3-C4-O5-H17 47°; C3-N6-C7-C8 -93°; N6-C7-C8-C9 -176° | 14.8

CO/C(CO)=N\CCC(C)=O:

- 1: C1-O2-C3-C4 -23°; O2-C3-C4-O5 -176°; C3-C4-O5-H17 -3°; C3-N6-C7-C8 -86°; N6-C7-C8-C9 69°; hydrogen bond O5-H···N6 1.98 Å | 0.0
- 2: C1-O2-C3-C4 -9°; O2-C3-C4-O5 -180°; C3-C4-O5-H17 0°; C3-N6-C7-C8 -160°; N6-C7-C8-C9 70°; hydrogen bond O5-H···N6 1.96 Å | 1.9
- 3: C1-O2-C3-C4 1°; O2-C3-C4-O5 180°; C3-C4-O5-H17 0°; C3-N6-C7-C8 -180°; N6-C7-C8-C9 -180°; hydrogen bond O5-H···N6 1.97 Å | 2.8
- 4: C1-O2-C3-C4 -5°; O2-C3-C4-O5 179°; C3-C4-O5-H17 2°; C3-N6-C7-C8 -174°; N6-C7-C8-C9 -179°; hydrogen bond O5-H···N6 1.96 Å | 2.9
- 5: C1-O2-C3-C4 -2°; O2-C3-C4-O5 178°; C3-C4-O5-H17 3°; C3-N6-C7-C8 80°; N6-C7-C8-C9 52°; hydrogen bond O5-H···N6 1.97 Å | 4.6

CO/C(CO)=N\Cc1ccco1:

- 1: C1-O2-C3-C4 -3°; O2-C3-C4-O5 179°; C3-C4-O5-H18 1°; C3-N6-C7-C8 178°; N6-C7-C8-C9 -2°; hydrogen bond O5-H···N6 1.97 Å | 0.0
- 2: C1-O2-C3-C4 -2°; O2-C3-C4-O5 179°; C3-C4-O5-H18 1°; C3-N6-C7-C8 -88°; N6-C7-C8-C9 -2°; hydrogen bond O5-H···N6 1.96 Å | 1.7
- 3: C1-O2-C3-C4 -4°; O2-C3-C4-O5 179°; C3-C4-O5-H18 2°; C3-N6-C7-C8 85°; N6-C7-C8-C9 -100°; hydrogen bond O5-H···N6 1.96 Å | 1.8
- 4: C1-O2-C3-C4 0°; O2-C3-C4-O5 180°; C3-C4-O5-H18 1°; C3-N6-C7-C8 83°; N6-C7-C8-C9 -103°; hydrogen bond O5-H···N6 1.96 Å | 1.8
- 5: C1-O2-C3-C4 -5°; O2-C3-C4-O5 180°; C3-C4-O5-H18 0°; C3-N6-C7-C8 -176°; N6-C7-C8-C9 -59°; hydrogen bond O5-H···N6 1.97 Å | 6.2

CO/C(CO)=N\Cc1cccs1:

- 1: C1-O2-C3-C4 4°; O2-C3-C4-O5 -179°; C3-C4-O5-H18 -2°; C3-N6-C7-C8 -83°; N6-C7-C8-C9 110°; hydrogen bond O5-H···N6 1.97 Å | 0.0
- 2: C1-O2-C3-C4 -2°; O2-C3-C4-O5 180°; C3-C4-O5-H18 0°; C3-N6-C7-C8 177°; N6-C7-C8-C9 -5°; hydrogen bond O5-H···N6 1.97 Å | 1.4
- 3: C1-O2-C3-C4 -3°; O2-C3-C4-O5 -180°; C3-C4-O5-H18 0°; C3-N6-C7-C8 -80°; N6-C7-C8-C9 -58°; hydrogen bond O5-H···N6 1.96 Å | 2.0
- 4: C1-O2-C3-C4 3°; O2-C3-C4-O5 -180°; C3-C4-O5-H18 -1°; C3-N6-C7-C8 -83°; N6-C7-C8-C9 -50°; hydrogen bond O5-H···N6 1.97 Å | 2.3